**Calculated proton affinities (gas phase, 298.15 K, ±0.02 eV)**

**CCCN(C=O)COC**

| ion formed | atom | proton affinity (eV) |
| --- | --- | --- |
| CCCN(C=[OH+])COC | O | 9.285 |

**CCCN(C=O)CSC**

| ion formed | atom | proton affinity (eV) |
| --- | --- | --- |
| CCCN(C=[OH+])CSC | O | 9.205 |
| CCCN(C=O)C[SH+]C | S | 8.846 |

**CCN(C=O)CC1CCC1**

| ion formed | atom | proton affinity (eV) |
| --- | --- | --- |
| CCN(C=[OH+])CC1CCC1 | O | 9.428 |

**CCN(C=O)COC(F)(F)F**

| ion formed | atom | proton affinity (eV) |
| --- | --- | --- |
| CCN(C=[OH+])COC(F)(F)F | O | 8.823 |

**CCN(C=O)Cc1ccncc1**

| ion formed | atom | proton affinity (eV) |
| --- | --- | --- |
| CCN(C=O)Cc1cc[nH+]cc1 | N | 9.887 |
| CCN(C=[OH+])Cc1ccncc1 | O | 9.169 |

**CN(C)CN(C=O)CC1CCC1**

| ion formed | atom | proton affinity (eV) |
| --- | --- | --- |
| C[NH+](C)CN(C=O)CC1CCC1 | N | 10.086 |

**CN(C)CN(C=O)CCCl**

| ion formed | atom | proton affinity (eV) |
| --- | --- | --- |
| C[NH+](C)CN(C=O)CCCl | N | 9.925 |

**CN(C)CN(C=O)CP(C)C**

| ion formed | atom | proton affinity (eV) |
| --- | --- | --- |
| CN(C)CN(C=O)C[PH+](C)C | P | 10.118 |
| C[NH+](C)CN(C=O)CP(C)C | N | 10.109 |
| CN(C)CN(C=[OH+])CP(C)C | O | 9.697 |

**CN(C=O)CBr**

| ion formed | atom | proton affinity (eV) |
| --- | --- | --- |
| CN(C=[OH+])CBr | O | 8.820 |

**CN(C=O)CC(=O)O**

| ion formed | atom | proton affinity (eV) |
| --- | --- | --- |
| CN(C=[OH+])CC(=O)O | O | 9.111 |

**CN(C=O)CC(F)(F)F**

| ion formed | atom | proton affinity (eV) |
| --- | --- | --- |
| CN(C=[OH+])CC(F)(F)F | O | 8.820 |

**CN(C=O)CC1CC1**

| ion formed | atom | proton affinity (eV) |
| --- | --- | --- |
| CN(C=[OH+])CC1CC1 | O | 9.331 |